Calculated conformers (gas phase, atoms numbered as in the SMILES, hydrogens last, ±0.4 kJ/mol)

CC(C)(C)[C@@H]1CC[C@H](C(F)(F)NN)C1

| conformer | shape | relative energy (kJ/mol) |
| --- | --- | --- |
| 1 | C1-C2-C5-C6 65°; C7-C8-C9-F10 -175°; C8-C9-N12-N13 173°; C9-N12-N13-H31 83° | 0.0 |
| 2 | C1-C2-C5-C6 64°; C7-C8-C9-F10 54°; C8-C9-N12-N13 -173°; C9-N12-N13-H31 34° | 0.0 |
| 3 | C1-C2-C5-C6 -57°; C7-C8-C9-F10 64°; C8-C9-N12-N13 175°; C9-N12-N13-H31 82° | 3.4 |
| 4 | C1-C2-C5-C6 64°; C7-C8-C9-F10 -62°; C8-C9-N12-N13 62°; C9-N12-N13-H31 85° | 4.1 |
| 5 | C1-C2-C5-C6 -58°; C7-C8-C9-F10 -176°; C8-C9-N12-N13 -80°; C9-N12-N13-H31 88° | 10.6 |

CC(C)(C)[C@@H]1CC[C@@H]([C@@H](O)c2ccc3c[nH]nc3c2)c2nocc21

| conformer | shape | relative energy (kJ/mol) |
| --- | --- | --- |
| 1 | C1-C2-C5-C6 71°; C7-C8-C9-O10 -175°; C8-C9-O10-H41 -56°; C8-C9-C11-C12 -73°; hydrogen bond O10-H···N21 1.99 Å | 0.0 |
| 2 | C1-C2-C5-C6 -166°; C7-C8-C9-O10 -174°; C8-C9-O10-H41 -57°; C8-C9-C11-C12 95°; hydrogen bond O10-H···N21 2.00 Å | 3.1 |
| 3 | C1-C2-C5-C6 70°; C7-C8-C9-O10 -175°; C8-C9-O10-H41 -59°; C8-C9-C11-C12 96°; hydrogen bond O10-H···N21 2.01 Å | 3.1 |
| 4 | C1-C2-C5-C6 -60°; C7-C8-C9-O10 -174°; C8-C9-O10-H41 -43°; C8-C9-C11-C12 -72°; hydrogen bond O10-H···N21 2.05 Å | 8.2 |
| 5 | C1-C2-C5-C6 62°; C7-C8-C9-O10 -174°; C8-C9-O10-H41 -44°; C8-C9-C11-C12 98°; hydrogen bond O10-H···N21 2.05 Å | 12.0 |

CC(C)(C)[C@@H]1CC[C@@H]([C@H](O)c2ccc3c[nH]nc3c2)c2nocc21

| conformer | shape | relative energy (kJ/mol) |
| --- | --- | --- |
| 1 | C1-C2-C5-C6 69°; C7-C8-C9-O10 64°; C8-C9-O10-H41 69°; C8-C9-C11-C12 -70° | 0.0 |
| 2 | C1-C2-C5-C6 -169°; C7-C8-C9-O10 66°; C8-C9-O10-H41 69°; C8-C9-C11-C12 99°; hydrogen bond O10-H···N21 2.29 Å | 1.6 |
| 3 | C1-C2-C5-C6 73°; C7-C8-C9-O10 -174°; C8-C9-O10-H41 -49°; C8-C9-C11-C12 84°; hydrogen bond O10-H···N21 2.02 Å | 2.5 |
| 4 | C1-C2-C5-C6 -57°; C7-C8-C9-O10 -174°; C8-C9-O10-H41 -42°; C8-C9-C11-C12 78°; hydrogen bond O10-H···N21 2.01 Å | 5.0 |

CC(C)(C)[C@@H]1CC[C@H]([C@@H](O)c2ccc3c[nH]nc3c2)c2nocc21

| conformer | shape | relative energy (kJ/mol) |
| --- | --- | --- |
| 1 | C1-C2-C5-C6 -49°; C7-C8-C9-O10 173°; C8-C9-O10-H41 41°; C8-C9-C11-C12 -79°; hydrogen bond O10-H···N21 2.03 Å | 0.0 |
| 2 | C1-C2-C5-C6 -48°; C7-C8-C9-O10 173°; C8-C9-O10-H41 43°; C8-C9-C11-C12 97°; hydrogen bond O10-H···N21 2.02 Å | 0.3 |
| 3 | C1-C2-C5-C6 64°; C7-C8-C9-O10 172°; C8-C9-O10-H41 48°; C8-C9-C11-C12 94°; hydrogen bond O10-H···N21 2.01 Å | 3.1 |
| 4 | C1-C2-C5-C6 57°; C7-C8-C9-O10 -68°; C8-C9-O10-H41 -71°; C8-C9-C11-C12 66° | 6.2 |
| 5 | C1-C2-C5-C6 -167°; C7-C8-C9-O10 -71°; C8-C9-O10-H41 -64°; C8-C9-C11-C12 67° | 10.0 |